# Computed geometry (gas phase, Å, at the energy minimum)

## O=C(Cc1ccon1)[C@]12CCCC[C@@H]1CCCN2, C14H20N2O2

38
O=C(Cc1ccon1)[C@]12CCCC[C@@H]1CCCN2
H 0.9881 -1.1998 1.5569
C 3.5794 0.4858 0.9173
O 1.3633 -0.1793 -1.2143
H -1.8139 0.0141 1.7303
H -0.5967 1.9581 -2.2353
H 3.9001 0.0344 -0.0028
H -1.7416 -2.5557 1.4555
N -1.4330 1.5464 -0.3791
C -1.5918 1.7765 -1.8167
H -2.2693 0.8370 -3.6329
H -0.5088 -0.6539 -2.7410
H -0.1234 -1.3869 2.8958
C -0.7292 0.2961 -0.0803
H -2.0334 -1.5269 -2.7366
C -0.7597 0.0563 1.4351
H -2.3436 1.5155 0.0656
C -0.7243 -2.2413 -0.4131
H -1.2812 -3.0499 -0.8927
H 0.6966 2.4202 0.6235
H 4.9997 -0.1108 2.5331
C -2.2455 0.6191 -2.5637
H 1.9001 2.2972 -0.6724
C -0.7128 -2.4409 1.0998
H -2.1592 2.6975 -1.9471
C -0.0744 -1.2534 1.8146
N 2.3378 1.6769 2.3859
C -1.5018 -0.6843 -2.2897
H -0.3127 0.8992 1.9627
C 2.4434 1.3177 1.1308
H 0.2923 -2.2740 -0.8045
H -3.2837 0.5235 -2.2305
H -2.3974 -0.9335 -0.3818
C 1.4140 1.7625 0.1443
C -1.3741 -0.9113 -0.7870
H -0.1854 -3.3608 1.3551
C 0.7332 0.5436 -0.4747
O 3.4171 1.0915 3.0429
C 4.1317 0.3938 2.1473

Rotational constants (GHz): 0.780, 0.307, 0.271

## O=C(Cc1ccsc1)c1ccnc2ccccc12, C15H11NOS

29
O=C(Cc1ccsc1)c1ccnc2ccccc12
C 2.0425 0.7670 1.7734
C 3.7160 -0.6493 0.6592
H 1.0255 2.8910 0.4737
C -0.5881 -1.2954 -1.3538
C -1.4723 1.7842 0.5540
C -1.2342 -0.3599 -0.5066
C 1.4671 2.2059 -0.2480
C -2.1875 -2.9911 -0.7061
H 0.2670 -0.9822 -1.9330
C -2.3683 -0.7757 0.2399
H 3.4944 0.4155 -1.2083
C -2.8316 -2.1076 0.1186
C -1.0561 -2.5806 -1.4454
C 3.2030 0.3013 -0.1747
C 2.2372 1.1304 0.4686
H -3.6977 -2.3912 0.6984
C -2.6095 1.2779 1.2191
S 3.0282 -0.5551 2.2223
H -1.1717 2.8082 0.7268
H -3.1660 1.9206 1.8906
H -2.5433 -4.0078 -0.7944
H 4.4610 -1.3943 0.4384
H 1.3637 1.2078 2.4847
N -3.0503 0.0502 1.0851
H 2.1092 2.7609 -0.9289
O 0.5144 1.3570 -2.2665
C -0.7880 0.9787 -0.3218
C 0.3924 1.5209 -1.0723
H -0.5569 -3.2871 -2.0931

Rotational constants (GHz): 0.574, 0.289, 0.267

## O=C(Cc1ccsn1)c1cccnc1, C10H8N2OS

22
O=C(Cc1ccsn1)c1cccnc1
C 0.0305 -0.6054 1.2697
H -0.9919 -2.1222 0.1032
H 3.9781 0.2705 -2.1388
H 0.1930 -1.1370 -1.4544
O 0.1073 -0.2445 2.4270
S -3.3111 0.7169 -1.8034
C 1.0834 -0.6867 -1.0354
H -3.8953 2.4856 -0.2091
N 2.0788 -0.4674 -1.8999
C -2.0893 -0.3094 0.0241
H 4.2694 0.9493 0.2301
C 3.3487 0.4857 -0.0919
C 2.3121 0.2540 0.7930
N -2.3692 -0.5120 -1.2503
C 3.1838 0.1058 -1.4221
H 2.3747 0.5240 1.8373
C -3.3593 1.5588 -0.3295
C -1.2264 -1.2912 0.7643
H -1.7521 -1.6646 1.6411
C -2.6318 0.8701 0.6012
C 1.1483 -0.3508 0.3174
H -2.4815 1.1707 1.6261

Rotational constants (GHz): 1.138, 0.394, 0.331

## O=C(Cc1cn[nH]n1)[C@H]1CC[C@H]2[C@H](CS[C@H]2C(F)(F)F)C1, C13H16F3N3OS

37
O=C(Cc1cn[nH]n1)[C@H]1CC[C@H]2[C@H](CS[C@H]2C(F)(F)F)C1
N 1.1646 3.2483 0.0390
F 1.4245 -5.1615 -1.6619
H -0.9832 1.2542 -0.9414
H -1.4418 -1.1108 1.9420
C 0.4046 -3.0739 -1.3349
H 1.5988 -0.0386 -0.9020
H -0.2875 -3.4225 -2.1025
H 0.3000 -2.8474 1.5432
C -0.4255 -0.8138 -1.1735
H -1.7742 4.6489 -0.2315
H 1.3703 -1.6511 0.8483
H 0.6532 0.8213 0.8677
C -0.4257 2.9247 1.9102
C 0.9528 -4.3400 -0.7153
H 0.4736 2.7792 2.5115
C -0.7757 4.2599 -0.3169
C -0.0304 3.4857 0.5857
C -0.4024 -0.8275 1.7627
F -0.0261 -4.9989 -0.0736
C -0.3396 -2.1274 -0.3865
C -1.1195 1.5765 1.7709
C 0.3184 -1.9173 0.9770
H -1.0984 3.5990 2.4349
H 0.9676 0.1412 -2.5436
S 1.7238 -2.1035 -2.1433
H -1.0492 -0.9917 -2.0540
N -0.0367 4.4933 -1.4004
H -2.1037 0.1176 -0.2044
F 1.9372 -4.1456 0.1602
H -1.3470 -2.5200 -0.2250
C 0.9872 -0.5076 -1.6704
H 0.0676 -0.7067 2.7401
N 1.0928 3.8648 -1.1300
C -1.0435 0.3256 -0.3681
O -2.2164 1.3849 2.2452
H 1.8707 3.8836 -1.7640
C -0.3810 0.4971 1.0048

Rotational constants (GHz): 0.600, 0.149, 0.129

## O=C(Cc1cnc(B(O)O)cn1)C1CCCCCC1, C13H19BN2O3

38
O=C(Cc1cnc(B(O)O)cn1)C1CCCCCC1
C 0.0664 -2.0274 -1.8397
O -1.8320 4.5439 3.2755
C 2.6178 -0.5086 -2.1342
C -1.4325 2.0518 3.1030
H 2.3236 0.8662 -3.7572
C -0.3823 -1.2181 -3.0551
H -1.4879 -2.4359 1.7527
H 1.1594 1.0630 -2.4687
H -1.0861 -0.4552 -2.7092
H 0.8435 -2.7469 -2.1089
C -1.2361 -1.6142 1.0861
H 3.5698 0.0082 -2.0045
N -1.6874 0.7743 1.0900
H -0.9415 -1.8707 -3.7291
H -0.0151 -0.2110 -0.7251
C -1.3362 -0.2976 1.8023
H 2.8552 -1.4456 -2.6443
H 2.6116 -1.6419 -0.3031
O 0.9840 -2.4439 1.2937
C 0.5711 -1.1345 -0.6874
N -1.0708 0.9617 3.8120
B -1.4801 3.3979 3.9127
C 0.2068 -1.8041 0.6220
H -0.9457 2.4904 5.4995
H -0.7277 -1.0716 3.7232
C -1.7328 1.9361 1.7486
C 0.7333 -0.5501 -3.8520
H 2.2382 0.0497 -0.0896
C 2.0613 -0.8091 -0.7416
H -1.9145 -1.5922 0.2354
C -1.0226 -0.1939 3.1624
H 1.3154 -1.3220 -4.3645
H 0.2732 0.0569 -4.6347
H -0.7867 -2.6182 -1.4960
C 1.7056 0.3127 -3.0484
O -1.1689 3.3891 5.2308
H -2.0210 2.8096 1.1791
H -1.8281 5.3012 3.8645

Rotational constants (GHz): 0.675, 0.172, 0.157

## O=C(Cc1cnc(C(=O)O)nc1)c1cccc(F)c1, C13H9FN2O3

28
O=C(Cc1cnc(C(=O)O)nc1)c1cccc(F)c1
C -0.0843 0.5902 -0.5613
C -0.2587 1.7442 1.6824
C 1.9676 -2.0022 -3.3577
H 2.9387 -3.8650 -3.7322
O -2.2602 3.5257 4.5744
C 2.3312 -3.6402 -1.6648
H -0.7331 0.3817 -1.4131
F 2.0915 -1.6039 -4.6318
C -3.0413 3.1483 3.5549
C 0.5658 -0.7105 -0.0991
N -0.9583 2.3445 2.6415
O -4.2210 3.3343 3.5292
C -2.2737 2.4631 2.4406
H 0.9768 -0.2039 -2.8104
C -0.8597 1.2689 0.5213
H -1.3547 3.2579 4.3468
O 0.5623 -1.0301 1.0693
C 1.7168 -2.8115 -0.7374
H 2.7121 -4.6037 -1.3598
H 1.6100 -3.1080 0.2952
N -2.9557 2.0477 1.3830
C 1.3435 -1.1567 -2.4595
C 1.2187 -1.5684 -1.1315
H 0.7117 1.2412 -0.9335
C 2.4637 -3.2395 -2.9915
H 0.8058 1.6402 1.8468
H -2.7809 1.1046 -0.4358
C -2.2347 1.4514 0.4340

Rotational constants (GHz): 1.375, 0.127, 0.122